One bond to hydrogen stretched or pressed: calculated positions (Å) and forces (kJ/mol/Å, ±0.9); atoms in the order of the SMILES, hydrogens last

molecule,bond,relaxed length (Å),length (Å),"force on H, away from its neighbour (kJ/mol/Å)",energy above the relaxed shape (kJ/mol)
C=C[C@@H](S/C=C\C(C)(C)C)[S@@](C)=O,C8–H20,1.091,1.418,-430.7,95.2
C[S@@](=O)[C@@H]1CCC=C[C@H]1c1ccc([N+](=O)[O-])cc1,C17–H32,1.079,0.992,379.9,15.0
C=C[C@H](C[C@H](C=C)[N+](=O)[O-])c1ccc(F)cc1,C7–H26,1.079,1.294,-407.5,53.5

C=C[C@@H](S/C=C\C(C)(C)C)[S@@](C)=O:

atom x y z Fx Fy Fz
C1 1.973 1.719 2.673 0.4 -2.1 -1.1
C2 0.740 2.210 2.550 0.5 -2.2 -1.5
C3 -0.304 1.725 1.603 -1.6 1.8 -1.1
S4 0.152 0.246 0.685 -0.6 -0.5 -2.0
C5 -0.988 0.386 -0.649 4.6 -2.3 1.3
C6 -0.910 -0.253 -1.822 -6.7 0.6 -8.1
C7 0.159 -1.203 -2.321 32.2 -27.2 -10.5
C8 -0.266 -1.720 -3.695 239.5 -208.5 -118.0
C9 0.318 -2.399 -1.378 -2.8 -1.1 5.2
C10 1.496 -0.469 -2.461 1.1 1.5 4.1
S11 -1.906 1.460 2.489 -0.5 2.4 1.2
C12 -1.322 0.299 3.725 -0.9 2.4 2.0
O13 -2.193 2.732 3.197 0.8 -2.7 -1.4
H14 2.334 0.910 2.054 -0.3 1.1 0.6
H15 2.655 2.137 3.398 0.6 0.7 0.6
H16 0.407 3.024 3.181 -1.2 2.0 1.7
H17 -0.564 2.516 0.895 0.4 -0.4 1.0
H18 -1.832 1.032 -0.447 -0.7 0.1 -1.0
H19 -1.728 -0.053 -2.507 -1.7 0.9 0.2
H20 0.713 -2.604 -4.215 -299.3 268.2 155.0
H21 -0.388 -0.895 -4.399 20.7 -16.7 -11.9
H22 -1.212 -2.260 -3.633 16.9 -20.6 -9.6
H23 -0.631 -2.923 -1.254 1.9 1.1 -0.5
H24 0.668 -2.097 -0.391 -1.2 0.9 -0.4
H25 1.045 -3.100 -1.788 0.0 1.8 -1.9
H26 2.261 -1.157 -2.823 -1.8 -1.0 -0.8
H27 1.828 -0.058 -1.509 -0.9 0.5 0.4
H28 1.410 0.351 -3.173 -0.1 1.5 -1.8
H29 -2.191 0.050 4.329 0.3 -0.1 -0.6
H30 -0.561 0.780 4.336 -0.8 0.0 -0.7
H31 -0.935 -0.590 3.234 0.9 -2.1 -0.9

C[S@@](=O)[C@@H]1CCC=C[C@H]1c1ccc([N+](=O)[O-])cc1:

atom x y z Fx Fy Fz
C1 -0.606 0.357 -3.594 -0.6 1.0 -1.3
S2 0.043 -0.590 -2.214 -2.6 1.3 1.1
O3 1.360 -1.131 -2.640 2.2 -1.9 -0.7
C4 0.402 0.790 -1.070 -0.4 2.0 -0.4
C5 1.327 1.843 -1.662 -0.2 -2.5 0.3
C6 1.545 2.983 -0.670 1.0 0.2 -0.6
C7 1.832 2.476 0.710 -0.9 -2.2 0.5
C8 1.619 1.212 1.080 0.4 3.5 0.0
C9 1.039 0.153 0.179 -0.1 -0.2 -1.0
C10 0.050 -0.718 0.919 0.4 0.3 -0.1
C11 -0.931 -0.142 1.730 1.4 -0.5 -1.2
C12 -1.864 -0.929 2.388 -0.6 -2.5 0.9
C13 -1.800 -2.304 2.223 0.8 7.1 0.5
N14 -2.781 -3.147 2.916 -2.7 6.1 1.9
O15 -3.597 -2.590 3.637 1.9 -1.8 -2.1
O16 -2.725 -4.354 2.732 3.4 -1.2 -2.0
C17 -0.840 -2.911 1.429 -9.9 362.7 37.8
C18 0.086 -2.105 0.779 0.5 6.4 0.5
H19 -0.997 -0.367 -4.304 0.6 0.5 0.7
H20 0.199 0.925 -4.054 -1.0 -0.6 0.8
H21 -1.408 1.008 -3.248 0.8 -0.8 -0.4
H22 -0.573 1.217 -0.811 1.2 -0.2 0.0
H23 2.277 1.364 -1.905 -0.9 0.8 0.6
H24 0.918 2.246 -2.586 0.2 0.7 -0.5
H25 0.666 3.634 -0.646 0.4 -0.3 0.1
H26 2.373 3.608 -1.010 -0.6 0.3 0.6
H27 2.240 3.175 1.429 0.0 0.1 -0.1
H28 1.868 0.898 2.087 0.5 -0.6 0.0
H29 1.852 -0.491 -0.173 -0.4 0.3 0.3
H30 -0.957 0.933 1.854 -0.3 0.1 -0.3
H31 -2.626 -0.503 3.021 -1.1 1.2 0.8
H32 -0.830 -3.899 1.337 6.5 -378.1 -36.7
H33 0.840 -2.556 0.148 -0.1 -0.7 0.0

C=C[C@H](C[C@H](C=C)[N+](=O)[O-])c1ccc(F)cc1:

atom x y z Fx Fy Fz
C1 1.101 0.399 -2.696 -0.7 0.5 1.1
C2 1.200 0.288 -1.372 -1.1 -1.3 0.4
C3 0.143 -0.322 -0.491 1.5 0.9 -2.1
C4 -0.554 0.750 0.362 2.3 -0.3 0.2
C5 -1.322 1.771 -0.463 0.9 4.1 -0.8
C6 -1.999 2.802 0.382 -14.9 9.1 18.1
C7 -1.746 4.103 0.262 -163.7 245.8 218.3
N8 -2.382 1.034 -1.254 0.5 3.0 0.4
O9 -3.196 0.383 -0.620 -1.7 -2.4 2.2
O10 -2.349 1.131 -2.469 0.4 -0.1 -2.8
C11 0.730 -1.408 0.384 -0.5 1.6 -0.9
C12 0.365 -2.739 0.196 -0.6 -0.1 -0.1
C13 0.907 -3.753 0.978 -1.2 -1.4 -0.7
C14 1.824 -3.412 1.953 0.4 -1.9 1.6
F15 2.356 -4.382 2.716 -0.6 0.7 -0.9
C16 2.213 -2.104 2.172 2.0 2.2 1.7
C17 1.659 -1.106 1.380 0.7 -1.4 -0.1
H18 1.891 0.848 -3.280 0.5 0.2 -0.7
H19 0.224 0.049 -3.225 0.2 -0.5 -0.1
H20 2.088 0.655 -0.867 0.2 0.4 0.4
H21 -0.607 -0.788 -1.136 0.1 -0.5 0.2
H22 0.185 1.304 0.945 -0.7 0.2 -0.2
H23 -1.238 0.274 1.064 -0.8 0.0 0.7
H24 -0.693 2.231 -1.220 1.4 -0.3 -1.4
H25 -2.699 2.432 1.120 1.0 -1.4 -1.1
H26 -2.321 4.971 1.031 181.2 -273.1 -242.1
H27 -1.051 4.474 -0.481 -6.5 14.8 9.2
H28 -0.354 -2.991 -0.573 0.3 0.4 0.3
H29 0.629 -4.788 0.839 0.5 1.2 0.6
H30 2.934 -1.880 2.946 -1.5 -0.8 -1.4
H31 1.964 -0.081 1.546 0.0 0.1 0.0